## Computed isomers (isolated molecules, 298.15 K)

### C4H7NO4 (±0.008 eV)

isomer: relative enthalpy (eV)
O=C(O)/C(CCO)=N/O: 0.000
O=C(O)/C(CCO)=N\O: 0.148

### C13H17N (±0.01 eV)

CC(C)/C=C/C=C\c1ccc(N)cc1: 0.106
CC(C)/C=C/C=C/c1ccc(N)cc1: 0.000
CC(C)/C=C\C=C/c1ccc(N)cc1: 0.160
CC(C)/C=C\C=C\c1ccc(N)cc1: 0.050

### C9H8FN3O (±0.03 eV)

CC(=O)Nc1ccc2nc(F)[nH]c2c1: 0.000
Fc1conc1CCc1cnccn1: 3.007
CNc1ccc(O)c2nncc(F)c12: 1.919

### C8H10N2 (±0.02 eV)

Nc1cnccc1C1CC1: 0.054
C#Cc1nc(C(C)C)c[nH]1: 0.770
C=Cc1cnccc1CN: 0.017
C=Cc1ccncc1CN: 0.000

### C11H16N2O2 (±0.011 eV)

C[C@@H]([C@@H]1CN[C@H]2OCO[C@H]12)n1cccc1: 1.089
C[C@@H]([C@@H]1CN[C@@H]2OCO[C@H]12)n1cccc1: 0.000
C[C@@H]([C@@H]1CN[C@@H]2OCO[C@@H]12)n1cccc1: 1.050
C[C@@H]([C@@H]1CN[C@H]2OCO[C@@H]12)n1cccc1: 0.024

### C8H12O3S (±0.01 eV)

C=CCCOC(=O)/C=C\[S@@](C)=O: 0.095
C=CCCOC(=O)/C=C/[S@@](C)=O: 0.000